Bond dissociation enthalpies (computed, gas phase, 298.15 K, ±2 kJ/mol)

OCn1nnnc1Cl

{"bond": "C-O", "radicals_formed": "hydroxyl radical ([OH]) + [CH2]n1nnnc1Cl", "bond_dissociation_enthalpy_kj_per_mol": 385}
{"bond": "C-N", "radicals_formed": "[CH2]O + ClC1=NN=N[N]1", "bond_dissociation_enthalpy_kj_per_mol": 390}
{"bond": "C-Cl", "radicals_formed": "OCn1[c]nnn1 + chlorine atom ([Cl])", "bond_dissociation_enthalpy_kj_per_mol": 421}
{"bond": "O-H", "radicals_formed": "[O]Cn1nnnc1Cl + hydrogen atom ([H])", "bond_dissociation_enthalpy_kj_per_mol": 451}
{"bond": "C-H", "radicals_formed": "O[CH]n1nnnc1Cl + hydrogen atom ([H])", "bond_dissociation_enthalpy_kj_per_mol": 391}

ON=C(O)C1CNCO1

{"bond": "N-O", "radicals_formed": "hydroxyl radical ([OH]) + [N]=C(O)C1CNCO1", "bond_dissociation_enthalpy_kj_per_mol": 278}
{"bond": "C-O", "radicals_formed": "ON=[C]C1CNCO1 + hydroxyl radical ([OH])", "bond_dissociation_enthalpy_kj_per_mol": 472}
{"bond": "C-C", "radicals_formed": "O[C]=NO + [CH]1CNCO1", "bond_dissociation_enthalpy_kj_per_mol": 427}
{"bond": "O-H", "radicals_formed": "[O]N=C(O)C1CNCO1 + hydrogen atom ([H])", "bond_dissociation_enthalpy_kj_per_mol": 383}
{"bond": "O-H", "radicals_formed": "[O]C(=NO)C1CNCO1 + hydrogen atom ([H])", "bond_dissociation_enthalpy_kj_per_mol": 353}
{"bond": "C-H", "radicals_formed": "ON=C(O)[C]1CNCO1 + hydrogen atom ([H])", "bond_dissociation_enthalpy_kj_per_mol": 366}
{"bond": "C-H", "radicals_formed": "ON=C(O)C1[CH]NCO1 + hydrogen atom ([H])", "bond_dissociation_enthalpy_kj_per_mol": 401}
{"bond": "N-H", "radicals_formed": "ON=C(O)C1C[N]CO1 + hydrogen atom ([H])", "bond_dissociation_enthalpy_kj_per_mol": 391}
{"bond": "C-H", "radicals_formed": "ON=C(O)C1CN[CH]O1 + hydrogen atom ([H])", "bond_dissociation_enthalpy_kj_per_mol": 397}